Calculated positions (Å) and forces (kcal/mol/Å, ±0.2), one bond to hydrogen stretched or pressed. Atoms in the order of the SMILES, hydrogens last

molecule                       bond     relaxed length (Å)  length (Å)  force on H, away from its neighbour (kcal/mol/Å)  energy above the relaxed shape (kcal/mol)
C=CC/C(O)=C/C(=O)CCC(=O)O      C10–H24  1.087               1.001       86.2                                              3.4
C=CC(=C)CC                     C6–H14   1.088               1.307       -91.3                                             12.2
C=C[C@H](O)/C=C\C(=O)c1ccncc1  C14–H25  1.081               0.951       154.5                                             8.8

**C=CC/C(O)=C/C(=O)CCC(=O)O**

atom x y z Fx Fy Fz
C1 -2.260 2.997 -2.935 0.0 0.6 0.0
C2 -1.229 2.157 -2.978 -0.7 -0.3 0.2
C3 -1.299 0.733 -2.503 0.2 0.2 0.6
C4 -0.280 0.456 -1.443 -0.2 -0.1 0.4
O5 0.970 0.625 -1.852 -0.5 0.0 -0.5
C6 -0.590 0.068 -0.176 -0.2 0.4 -0.7
C7 0.450 -0.188 0.787 0.0 -0.1 0.4
O8 1.651 -0.058 0.511 0.4 -0.1 0.3
C9 0.043 -0.602 2.183 -1.9 -1.6 -0.3
C10 1.200 -1.183 2.968 -62.4 -51.9 -3.0
C11 1.669 -2.480 2.367 -1.6 0.2 1.0
O12 1.084 -3.111 1.528 -0.2 -1.1 -0.9
O13 2.836 -2.885 2.903 -0.1 0.2 -0.2
H14 -3.223 2.689 -2.547 0.3 0.0 -0.2
H15 -2.168 4.014 -3.288 -0.2 -0.5 0.2
H16 -0.274 2.485 -3.365 0.4 0.2 -0.1
H17 -2.292 0.507 -2.121 0.0 0.1 -0.1
H18 -1.089 0.059 -3.337 0.1 -0.2 -0.4
H19 1.542 0.413 -1.070 0.5 -0.1 0.3
H20 -1.624 -0.063 0.101 0.1 0.0 0.1
H21 -0.347 0.286 2.686 -0.1 0.1 0.0
H22 -0.778 -1.315 2.111 0.3 0.6 -0.1
H23 0.906 -1.388 3.998 -1.1 -1.0 0.2
H24 1.976 -0.552 2.999 66.7 54.5 2.6
H25 3.056 -3.719 2.470 0.2 0.0 0.1

**C=CC(=C)CC**

atom x y z Fx Fy Fz
C1 -1.620 0.255 -1.885 0.2 0.4 -0.5
C2 -1.601 -0.277 -0.658 0.8 0.0 0.3
C3 -0.453 -0.272 0.254 -0.4 -0.9 2.0
C4 -0.582 -0.843 1.461 0.0 0.4 -0.8
C5 0.817 0.382 -0.217 4.0 2.8 -3.2
C6 1.971 0.356 0.771 61.2 35.5 -31.4
H7 -0.756 0.745 -2.310 -0.1 0.0 0.0
H8 -2.511 0.210 -2.492 0.0 -0.1 -0.1
H9 -2.495 -0.758 -0.280 -0.2 -0.1 0.2
H10 0.226 -0.870 2.176 0.2 -0.1 0.2
H11 -1.518 -1.299 1.752 -0.1 -0.2 0.2
H12 1.123 -0.101 -1.149 -0.2 0.1 0.3
H13 0.588 1.417 -0.485 0.0 -0.4 0.1
H14 3.016 0.952 0.261 -72.7 -41.8 36.2
H15 2.257 -0.665 1.020 3.8 1.8 -2.0
H16 1.712 0.869 1.696 3.6 2.6 -1.5

**C=C[C@H](O)/C=C\C(=O)c1ccncc1**

atom x y z Fx Fy Fz
C1 0.487 1.517 4.646 0.8 -0.6 1.3
C2 -0.028 1.629 3.426 -0.6 0.4 -1.2
C3 0.165 0.621 2.335 0.3 0.1 0.4
O4 1.020 -0.409 2.786 -0.4 0.1 -0.3
C5 0.737 1.280 1.095 0.1 -0.4 -0.4
C6 0.729 0.758 -0.141 0.2 0.0 0.4
C7 0.176 -0.573 -0.466 -0.1 0.9 -0.4
O8 0.071 -1.458 0.371 -0.1 -1.1 0.2
C9 -0.243 -0.842 -1.875 -0.4 2.3 -2.4
C10 -0.502 0.170 -2.794 0.2 1.0 0.6
C11 -0.910 -0.182 -4.076 -0.1 -0.3 0.4
N12 -1.057 -1.442 -4.486 0.0 -0.8 -0.6
C13 -0.803 -2.407 -3.594 -0.5 2.6 -0.9
C14 -0.406 -2.161 -2.288 -25.6 111.6 -95.4
H15 1.088 0.660 4.915 -0.3 0.5 -0.3
H16 0.312 2.277 5.393 -0.1 0.2 -0.1
H17 -0.633 2.490 3.161 0.2 -0.5 0.1
H18 -0.814 0.201 2.074 -0.1 -0.2 -0.1
H19 0.937 -1.104 2.121 0.1 0.0 0.2
H20 1.201 2.250 1.232 0.0 0.0 -0.1
H21 1.166 1.320 -0.954 -0.1 0.1 0.0
H22 -0.413 1.214 -2.527 0.0 -0.4 -0.2
H23 -1.130 0.584 -4.808 0.1 0.1 0.0
H24 -0.929 -3.423 -3.947 0.1 0.3 0.2
H25 -0.244 -2.873 -1.679 26.3 -116.1 98.5